Proton affinities, calculated (gas phase, 298.15 K, machine-learned potential, ±0.7 kcal/mol)

**Cc1nc(F)c(N)nc1C(C)c1nnon1**

ion formed: atom | proton affinity (kcal/mol)
Cc1nc(F)c(N)[nH+]c1C(C)c1nnon1: N | 216.1
Cc1[nH+]c(F)c(N)nc1C(C)c1nnon1: N | 208.8
Cc1nc(F)c([NH3+])nc1C(C)c1nnon1: N | 198.4
Cc1nc(F)c(N)nc1C(C)c1n[nH+]on1: N | 178.4

**Cc1nc(NC(=O)c2cccnc2)n(C(F)F)c1CO**

Cc1[nH+]c(NC(=O)c2cccnc2)n(C(F)F)c1CO: N | 234.7
Cc1nc(NC(=[OH+])c2cccnc2)n(C(F)F)c1CO: O | 224.0
Cc1nc(NC(=O)c2ccc[nH+]c2)n(C(F)F)c1CO: N | 224.0

**Cc1nc(NC(C)c2cccc3cccc(CCO)c23)no1**

Cc1nc(NC(C)c2cccc3cccc(CCO)c23)[nH+]o1: N | 229.2
Cc1[nH+]c(NC(C)c2cccc3cccc(CCO)c23)no1: N | 224.2
Cc1nc([NH2+]C(C)c2cccc3cccc(CCO)c23)no1: N | 223.7

**Cc1nc(OCc2cnns2)n[nH]1**

Cc1[nH]nc(OCc2cnns2)[nH+]1: N | 218.9
Cc1nc(OCc2cn[nH+]s2)n[nH]1: N | 215.6
Cc1nc(OCc2c[nH+]ns2)n[nH]1: N | 215.0
Cc1nc(OCc2cnns2)[nH+][nH]1: N | 211.9
Cc1nc([OH+]Cc2cnns2)n[nH]1: O | 181.1

**Cc1nc2c(C(Br)=NOC(=O)O)onc2nc1[N+](=O)[O-]**

Cc1[nH+]c2c(C(Br)=NOC(=O)O)onc2nc1[N+](=O)[O-]: N | 205.6
Cc1nc2c(C(Br)=[NH+]OC(=O)O)onc2nc1[N+](=O)[O-]: N | 198.8
Cc1nc2c(C(Br)=NOC(=O)O)o[nH+]c2nc1[N+](=O)[O-]: N | 197.4
Cc1nc2c(C(Br)=NOC(=O)O)onc2[nH+]c1[N+](=O)[O-]: N | 193.6
Cc1nc2c(C(Br)=NOC(O)=[OH+])onc2nc1[N+](=O)[O-]: O | 191.6

**Cc1nc2c(o1)CC2C(N)=O**

Cc1[nH+]c2c(o1)CC2C(N)=O: N | 221.2
Cc1nc2c(o1)CC2C(N)=[OH+]: O | 210.8